## Reaction energies (calculated, isolated molecules, 298.15 K, ±0.9 kcal/mol)

| reaction | type | ΔH (kcal/mol) | ΔG (kcal/mol) | log10 K |
| --- | --- | --- | --- | --- |
| COCNS(=O)(=O)c1ccc([N+](=O)[O-])c(C(C)(C)C)c1 + water (O) ⇌ COCNS(=O)(=O)c1cccc(C(C)(C)C)c1 + nitric acid (O[N+](=O)[O-]) | reverse of the nitration of the aromatic ring with nitric acid | 22.0 | 20.4 | -15.0 |
| COCNS(=O)(=O)c1cccc(C(C)(C)C)c1Cl + hydrogen chloride (Cl) ⇌ COCNS(=O)(=O)c1cccc(C(C)(C)C)c1 + chlorine (ClCl) | reverse of the chlorination of the aromatic ring | 21.8 | 20.7 | -15.2 |
| COCNS(=O)(=O)c1cc([N+](=O)[O-])cc(C(C)(C)C)c1 + water (O) ⇌ COCNS(=O)(=O)c1cccc(C(C)(C)C)c1 + nitric acid (O[N+](=O)[O-]) | reverse of the nitration of the aromatic ring with nitric acid | 29.8 | 28.2 | -20.7 |
| CC(C)(C)c1cccc(S(=O)(=O)NCOCCl)c1 + hydrogen chloride (Cl) ⇌ COCNS(=O)(=O)c1cccc(C(C)(C)C)c1 + chlorine (ClCl) | reverse of the chlorination of a saturated carbon | 32.4 | 31.0 | -22.7 |
| COCNS(=O)(=O)c1ccc(Cl)c(C)c1 + hydrogen chloride (Cl) ⇌ COCNS(=O)(=O)c1cccc(C)c1 + chlorine (ClCl) | reverse of the chlorination of the aromatic ring | 28.9 | 28.0 | -20.5 |
| COCNS(=O)(=O)c1cc(C)ccc1Cl + hydrogen chloride (Cl) ⇌ COCNS(=O)(=O)c1cccc(C)c1 + chlorine (ClCl) | reverse of the chlorination of the aromatic ring | 26.1 | 25.6 | -18.7 |
| COCNS(=O)(=O)c1ccc([N+](=O)[O-])c(C)c1 + water (O) ⇌ COCNS(=O)(=O)c1cccc(C)c1 + nitric acid (O[N+](=O)[O-]) | reverse of the nitration of the aromatic ring with nitric acid | 26.3 | 24.3 | -17.8 |
| COC(Cl)NS(=O)(=O)c1cccc(C)c1 + hydrogen chloride (Cl) ⇌ COCNS(=O)(=O)c1cccc(C)c1 + chlorine (ClCl) | reverse of the chlorination of a saturated carbon | 30.8 | 30.1 | -22.0 |
| COCNS(=O)(=O)c1ccc([N+](=O)[O-])c(CN)c1 + water (O) ⇌ COCNS(=O)(=O)c1cccc(CN)c1 + nitric acid (O[N+](=O)[O-]) | reverse of the nitration of the aromatic ring with nitric acid | 26.8 | 24.9 | -18.3 |
| COCNS(=O)(=O)c1ccc(Cl)c(CN)c1 + hydrogen chloride (Cl) ⇌ COCNS(=O)(=O)c1cccc(CN)c1 + chlorine (ClCl) | reverse of the chlorination of the aromatic ring | 29.4 | 28.6 | -20.9 |
| COCNS(=O)(=O)c1cc(CN)ccc1Cl + hydrogen chloride (Cl) ⇌ COCNS(=O)(=O)c1cccc(CN)c1 + chlorine (ClCl) | reverse of the chlorination of the aromatic ring | 26.7 | 25.9 | -19.0 |
| NCc1cccc(S(=O)(=O)NCOCCl)c1 + hydrogen chloride (Cl) ⇌ COCNS(=O)(=O)c1cccc(CN)c1 + chlorine (ClCl) | reverse of the chlorination of a saturated carbon | 33.6 | 32.1 | -23.5 |
| COCNS(=O)(=O)c1cc(Cl)cc(Cl)c1 + hydrogen chloride (Cl) ⇌ COCNS(=O)(=O)c1cccc(Cl)c1 + chlorine (ClCl) | reverse of the chlorination of the aromatic ring | 28.0 | 27.3 | -20.0 |
| COCNS(=O)(=O)c1ccc([N+](=O)[O-])c(Cl)c1 + water (O) ⇌ COCNS(=O)(=O)c1cccc(Cl)c1 + nitric acid (O[N+](=O)[O-]) | reverse of the nitration of the aromatic ring with nitric acid | 22.1 | 20.6 | -15.1 |
| O=S(=O)(NCOCCl)c1cccc(Cl)c1 + hydrogen chloride (Cl) ⇌ COCNS(=O)(=O)c1cccc(Cl)c1 + chlorine (ClCl) | reverse of the chlorination of a saturated carbon | 31.6 | 30.4 | -22.3 |
| COCNS(=O)(=O)c1cc(Cl)ccc1[N+](=O)[O-] + water (O) ⇌ COCNS(=O)(=O)c1cccc(Cl)c1 + nitric acid (O[N+](=O)[O-]) | reverse of the nitration of the aromatic ring with nitric acid | 24.4 | 22.4 | -16.4 |